Molecules in contact, computed (gas phase, best geometry found, against the relaxed molecules far apart, from a machine-learned potential, ±0.4 kJ/mol)

pair                                         energy gained on contact (kJ/mol)  closest contact
C=C/C=N/SC with c1ccncc1 (pyridine)          5.1                                H···C 2.92 Å
CC(C)(C)CBr with CNC (dimethylamine)         20.2                               H···N 2.42 Å
O (water) with C[N+](=O)[O-] (nitromethane)  24.2                               H···O 2.02 Å
N/C=C/CC=O with C#N (hydrogen cyanide)       24.7                               O···H 2.01 Å
C[C@@H](O)CO with Nc1ccccc1 (aniline)        29.2                               H···N 2.00 Å
[C-]#N (cyanide) with CC(C)=O (acetone)      54.8                               N···H 2.27 Å

24
C=C/C=N/SC and c1ccncc1, energy gained on contact 5.1 kJ/mol
C -2.3172 2.0265 -1.0242
C -0.9993 1.8755 -0.8570
C -0.3826 1.1959 0.2858
N -1.1020 0.6438 1.1941
S -0.3037 -0.1302 2.4611
C -1.7468 -0.6072 3.4075
H -3.0133 1.6407 -0.2929
H -2.7119 2.5366 -1.8898
H -0.3095 2.2680 -1.5930
H 0.7083 1.1815 0.3186
H -1.3832 -1.1867 4.2543
H -2.2760 0.2702 3.7679
H -2.4041 -1.2234 2.8010
C 0.8032 -1.7307 -0.8746
C 0.7254 -0.9981 -2.0509
C 1.7499 -0.1058 -2.3471
N 2.8122 0.0919 -1.5624
C 2.8762 -0.6281 -0.4377
C 1.9057 -1.5448 -0.0513
H 0.0183 -2.4200 -0.5980
H -0.1152 -1.1004 -2.7217
H 1.7154 0.4839 -3.2546
H 3.7447 -0.4563 0.1853
H 2.0055 -2.0827 0.8795

10
O and C[N+](=O)[O-], energy gained on contact 24.2 kJ/mol
O 2.1959 -0.3977 0.0777
H 1.7058 0.4157 -0.0839
H 3.0801 -0.1177 0.3143
C -0.9665 -0.6454 -0.0614
N -1.0452 0.8371 0.0029
O -0.0115 1.4652 -0.2017
O -2.1277 1.3433 0.2302
H -0.0624 -0.9550 0.4499
H -0.8991 -0.9061 -1.1130
H -1.8694 -1.0394 0.3850